Computed conformers (gas phase, atoms numbered as in the SMILES, hydrogens last, ±0.004 eV)

C=C[C@@H](C[C@@H](C=C)C(F)F)c1ccccc1:

conformer: shape | relative energy (eV)
1: C1-C2-C3-C4 -3°; C2-C3-C4-C5 -178°; C3-C4-C5-C6 65°; C4-C5-C6-C7 -124°; C4-C5-C8-F9 -60° | 0.000
2: C1-C2-C3-C4 -3°; C2-C3-C4-C5 -178°; C3-C4-C5-C6 63°; C4-C5-C6-C7 -124°; C4-C5-C8-F9 58° | 0.036
3: C1-C2-C3-C4 -130°; C2-C3-C4-C5 -174°; C3-C4-C5-C6 69°; C4-C5-C6-C7 16°; C4-C5-C8-F9 60° | 0.075
4: C1-C2-C3-C4 -3°; C2-C3-C4-C5 -176°; C3-C4-C5-C6 145°; C4-C5-C6-C7 -120°; C4-C5-C8-F9 177° | 0.112
5: C1-C2-C3-C4 122°; C2-C3-C4-C5 -55°; C3-C4-C5-C6 178°; C4-C5-C6-C7 0°; C4-C5-C8-F9 -180° | 0.124

C=C[C@H](C[C@@H](C=C)C(F)F)c1cccs1:

1: C1-C2-C3-C4 -118°; C2-C3-C4-C5 64°; C3-C4-C5-C6 66°; C4-C5-C6-C7 -122°; C4-C5-C8-F9 59° | 0.000
2: C1-C2-C3-C4 10°; C2-C3-C4-C5 72°; C3-C4-C5-C6 74°; C4-C5-C6-C7 -117°; C4-C5-C8-F9 -56° | 0.025
3: C1-C2-C3-C4 0°; C2-C3-C4-C5 -178°; C3-C4-C5-C6 167°; C4-C5-C6-C7 -119°; C4-C5-C8-F9 64° | 0.034
4: C1-C2-C3-C4 11°; C2-C3-C4-C5 71°; C3-C4-C5-C6 71°; C4-C5-C6-C7 -117°; C4-C5-C8-F9 178° | 0.052
5: C1-C2-C3-C4 121°; C2-C3-C4-C5 176°; C3-C4-C5-C6 161°; C4-C5-C6-C7 -119°; C4-C5-C8-F9 -56° | 0.055

C=C[C@@H](C[C@@H](C=C)C(F)F)c1cccs1:

1: C1-C2-C3-C4 -2°; C2-C3-C4-C5 -177°; C3-C4-C5-C6 66°; C4-C5-C6-C7 -120°; C4-C5-C8-F9 178° | 0.000
2: C1-C2-C3-C4 -3°; C2-C3-C4-C5 -176°; C3-C4-C5-C6 62°; C4-C5-C6-C7 -124°; C4-C5-C8-F9 175° | 0.016
3: C1-C2-C3-C4 116°; C2-C3-C4-C5 -179°; C3-C4-C5-C6 68°; C4-C5-C6-C7 17°; C4-C5-C8-F9 -56° | 0.060
4: C1-C2-C3-C4 4°; C2-C3-C4-C5 74°; C3-C4-C5-C6 85°; C4-C5-C6-C7 -137°; C4-C5-C8-F9 61° | 0.083
5: C1-C2-C3-C4 117°; C2-C3-C4-C5 -63°; C3-C4-C5-C6 155°; C4-C5-C6-C7 -122°; C4-C5-C8-F9 175° | 0.102

C=C[C@H](C[C@@H](C=C)C(F)F)c1ccncc1:

1: C1-C2-C3-C4 -118°; C2-C3-C4-C5 66°; C3-C4-C5-C6 67°; C4-C5-C6-C7 -122°; C4-C5-C8-F9 60° | 0.000
2: C1-C2-C3-C4 -117°; C2-C3-C4-C5 66°; C3-C4-C5-C6 67°; C4-C5-C6-C7 -119°; C4-C5-C8-F9 177° | 0.034
3: C1-C2-C3-C4 -114°; C2-C3-C4-C5 -177°; C3-C4-C5-C6 169°; C4-C5-C6-C7 -120°; C4-C5-C8-F9 65° | 0.038
4: C1-C2-C3-C4 -115°; C2-C3-C4-C5 67°; C3-C4-C5-C6 73°; C4-C5-C6-C7 10°; C4-C5-C8-F9 62° | 0.069
5: C1-C2-C3-C4 1°; C2-C3-C4-C5 -177°; C3-C4-C5-C6 179°; C4-C5-C6-C7 -113°; C4-C5-C8-F9 -177° | 0.074

C=C[C@H](C[C@@H](C=C)C(N)=O)NC(C)=O:

1: C1-C2-C3-C4 -1°; C2-C3-C4-C5 -177°; C3-C4-C5-C6 -52°; C4-C5-C6-C7 -121°; C4-C5-C8-N9 -153° | 0.000
2: C1-C2-C3-C4 132°; C2-C3-C4-C5 166°; C3-C4-C5-C6 166°; C4-C5-C6-C7 5°; C4-C5-C8-N9 109°; hydrogen bond N9-H···O14 1.96 Å | 0.007
3: C1-C2-C3-C4 -116°; C2-C3-C4-C5 -176°; C3-C4-C5-C6 -51°; C4-C5-C6-C7 -120°; C4-C5-C8-N9 -155° | 0.008
4: C1-C2-C3-C4 134°; C2-C3-C4-C5 -68°; C3-C4-C5-C6 167°; C4-C5-C6-C7 -124°; C4-C5-C8-N9 -65° | 0.113
5: C1-C2-C3-C4 -116°; C2-C3-C4-C5 177°; C3-C4-C5-C6 87°; C4-C5-C6-C7 -130°; C4-C5-C8-N9 -159° | 0.150

C=C[C@H](C[C@@H](C=C)C1CC1)C1CC1:

1: C1-C2-C3-C4 -126°; C2-C3-C4-C5 62°; C3-C4-C5-C6 62°; C4-C5-C6-C7 -127°; C4-C5-C8-C9 -161° | 0.000
2: C1-C2-C3-C4 -109°; C2-C3-C4-C5 -77°; C3-C4-C5-C6 63°; C4-C5-C6-C7 -128°; C4-C5-C8-C9 85° | 0.024
3: C1-C2-C3-C4 -119°; C2-C3-C4-C5 166°; C3-C4-C5-C6 165°; C4-C5-C6-C7 7°; C4-C5-C8-C9 90° | 0.036
4: C1-C2-C3-C4 138°; C2-C3-C4-C5 -80°; C3-C4-C5-C6 61°; C4-C5-C6-C7 -129°; C4-C5-C8-C9 83° | 0.038
5: C1-C2-C3-C4 132°; C2-C3-C4-C5 -54°; C3-C4-C5-C6 172°; C4-C5-C6-C7 -115°; C4-C5-C8-C9 172° | 0.042